Reaction enthalpies from bond strengths (calculated, gas phase, 298.15 K, bond dissociation enthalpies in kcal/mol, machine-learned potential, ±0.6 kcal/mol)

COC(=O)c1cccc(CCS)c1 + Br -> COC(=O)c1cccc(Br)c1 + CCS; broken C-C in COC(=O)c1cccc(CCS)c1 103.0, Br-H in Br 87.2; formed C-Br in COC(=O)c1cccc(Br)c1 81.9, C-H in CCS 100.6; ΔH 190.2 - 182.5 = 7.7 kcal/mol